Tautomeric equilibria, computed (isolated molecules, 298.15 K, ±1.7 kJ/mol):

| tautomer A | tautomer B | ΔH (A to B) (kJ/mol) | ΔG (A to B) (kJ/mol) | B at equilibrium (%) |
| --- | --- | --- | --- | --- |
| C=C(O)OCCC(F)(F)F | CC(=O)OCCC(F)(F)F | -109 | -110 | >99 |
| C=C(O)OCCOC(=C)O | CC(=O)OCCOC(C)=O | -221 | -223 | >99 |
| C=C(O)OCCOC(C)=O | CC(=O)OCCOC(C)=O | -112 | -111 | >99 |
| C=C(O)OCCP(C)C | CC(=O)OCCP(C)C | -111 | -114 | >99 |
| C=C(O)OCC[SiH3] | CC(=O)OCC[SiH3] | -108 | -110 | >99 |
| C=C(O)OCC[Si](C)(C)C | CC(=O)OCC[Si](C)(C)C | -107 | -109 | >99 |
| C=C(O)OCCC(=O)OC | COC(=O)CCOC(C)=O | -105 | -109 | >99 |
| C=C(O)OCC=C(O)OC | COC(=O)CCOC(C)=O | -211 | -213 | >99 |
| COC(O)=CCOC(C)=O | COC(=O)CCOC(C)=O | -101 | -99 | >99 |
| C=C(O)OCCSC | CSCCOC(C)=O | -113 | -112 | >99 |
| C=C(O)OCB(O)O | CC(=O)OCB(O)O | -108 | -111 | >99 |
| C=C(O)OCC(C)(C)C | CC(=O)OCC(C)(C)C | -107 | -110 | >99 |
| C=C(O)OCC(C)C | CC(=O)OCC(C)C | -107 | -109 | >99 |
| C=C(O)OCC(F)(F)F | CC(=O)OCC(F)(F)F | -110 | -112 | >99 |
| C=C(O)OCC(F)F | CC(=O)OCC(F)F | -110 | -112 | >99 |